Geometry and vibrations (calculated, gas phase, Å, at the energy minimum):

**CC(C)[C@H]1C[N@@]1C(F)F, C6H11F2N**

20
CC(C)[C@H]1C[N@@]1C(F)F
C 1.1754 0.5430 -1.4196
C 0.8309 -0.1082 -0.0845
C 1.8065 -1.2377 0.2302
C -0.5677 -0.6757 -0.1120
C -1.3931 -0.7837 1.1175
N -1.7910 0.1158 0.0354
C -1.7695 1.5049 0.2486
F -0.9088 1.9293 1.2309
F -2.9947 1.8946 0.6646
H 1.1102 -0.1868 -2.2285
H 2.1902 0.9384 -1.4055
H 0.4993 1.3638 -1.6564
H 0.8960 0.6399 0.7045
H 2.8306 -0.8675 0.2432
H 1.7446 -2.0209 -0.5275
H 1.5925 -1.6870 1.1993
H -0.6981 -1.4523 -0.8592
H -0.9871 -0.3257 2.0094
H -2.0504 -1.6259 1.2716
H -1.5157 2.0416 -0.6620

Harmonic vibrations (cm^-1): 47, 82, 137, 196, 214, 236, 268, 306, 348, 387, 470, 513, 630, 659, 772, 858, 920, 935, 944, 972, 998, 1039, 1098, 1111, 1137, 1145, 1170, 1183, 1196, 1236, 1321, 1360, 1363, 1378, 1406, 1417, 1424, 1451, 1492, 1499, 1511, 1514, 1522, 3031, 3033, 3084, 3104, 3112, 3117, 3120, 3125, 3130, 3136, 3232
Zero-point energy: 443 kJ/mol
Entropy at 298.15 K (vibrations below 60 cm^-1 counted as 60): 401.2 J/(mol K)
Rotational constants (GHz): 2.952, 1.023, 0.924

**C=C[C@H](F)N(C)c1nncnc1C(F)F, C8H9F3N4**

24
C=C[C@H](F)N(C)c1nncnc1C(F)F
C -1.8196 1.4262 1.9947
C -2.0784 1.4323 0.6910
C -1.2768 0.6854 -0.3301
F -2.1615 0.2897 -1.3464
N -0.5968 -0.4653 0.1736
C -1.4753 -1.5595 0.5959
C 0.6002 -0.8401 -0.4065
N 0.7607 -2.1480 -0.6284
N 1.8637 -2.5982 -1.2158
C 2.7835 -1.7193 -1.5745
N 2.7667 -0.4165 -1.2727
C 1.6883 0.0363 -0.6667
C 1.8377 1.4759 -0.2336
F 1.3133 2.3233 -1.1605
F 1.2002 1.7148 0.9344
H -1.0116 0.8332 2.3998
H -2.4069 2.0200 2.6788
H -2.8759 2.0356 0.2782
H -0.5680 1.3484 -0.8143
H -0.9371 -2.2063 1.2814
H -1.8123 -2.1540 -0.2506
H -2.3295 -1.1191 1.0985
H 3.6420 -2.1040 -2.1032
H 2.8934 1.7094 -0.1228

Harmonic vibrations (cm^-1): 42, 72, 79, 94, 128, 149, 159, 193, 219, 232, 245, 322, 346, 358, 423, 452, 477, 530, 562, 578, 612, 622, 665, 729, 793, 829, 905, 937, 954, 966, 980, 1007, 1030, 1092, 1094, 1108, 1140, 1149, 1156, 1179, 1246, 1281, 1300, 1316, 1351, 1381, 1391, 1411, 1445, 1450, 1464, 1486, 1496, 1523, 1554, 1590, 1698, 3067, 3133, 3145, 3156, 3163, 3176, 3188, 3224, 3252
Zero-point energy: 464 kJ/mol
Entropy at 298.15 K (vibrations below 60 cm^-1 counted as 60): 488.9 J/(mol K)
Rotational constants (GHz): 0.856, 0.542, 0.408

**COc1ccc(N(OC(F)(F)F)C(=O)O)cc1, C9H8F3NO4**

25
COc1ccc(N(OC(F)(F)F)C(=O)O)cc1
C 3.2434 2.9746 0.5944
O 2.4037 2.6414 -0.4946
C 1.5314 1.6188 -0.3069
C 0.7175 1.3100 -1.3984
C -0.1974 0.2768 -1.3171
C -0.3163 -0.4434 -0.1312
N -1.2513 -1.5220 -0.0192
O -2.3634 -1.3882 -0.8680
C -3.4543 -0.9927 -0.1392
F -3.2651 0.1844 0.4403
F -3.7745 -1.8615 0.8049
F -4.4461 -0.8975 -1.0010
C -0.7870 -2.8272 0.1000
O 0.2942 -3.0955 0.5502
O -1.7053 -3.7232 -0.2803
C 0.4718 -0.1313 0.9619
C 1.4100 0.8939 0.8750
H 3.8670 3.7926 0.2506
H 2.6591 3.2994 1.4568
H 3.8739 2.1305 0.8783
H 0.8255 1.8866 -2.3052
H -0.8248 0.0380 -2.1623
H -1.3070 -4.5817 -0.0967
H 0.3690 -0.6964 1.8755
H 2.0261 1.1137 1.7321

Harmonic vibrations (cm^-1): 23, 38, 49, 74, 86, 92, 116, 169, 228, 236, 260, 288, 333, 383, 407, 418, 426, 485, 500, 529, 549, 562, 589, 641, 642, 664, 695, 729, 762, 778, 817, 825, 848, 912, 947, 974, 993, 1032, 1082, 1123, 1135, 1183, 1187, 1199, 1214, 1247, 1259, 1285, 1302, 1309, 1334, 1343, 1443, 1468, 1481, 1508, 1518, 1554, 1639, 1665, 1814, 3024, 3093, 3161, 3205, 3216, 3221, 3230, 3801
Zero-point energy: 457 kJ/mol
Entropy at 298.15 K (vibrations below 60 cm^-1 counted as 60): 523.7 J/(mol K)
Rotational constants (GHz): 0.876, 0.264, 0.227

**NC(=O)/C=C\C=C/CO, C6H9NO2**

18
NC(=O)/C=C\C=C/CO
N 3.6321 0.9432 -0.7370
C 2.5288 0.4142 -0.1345
O 2.6235 -0.3015 0.8476
C 1.2543 0.7794 -0.8030
C 0.0213 0.4056 -0.4127
C -0.3130 -0.4306 0.7266
C -1.5671 -0.7538 1.0919
C -2.8425 -0.3581 0.4207
O -3.5976 -1.5024 0.0363
H 3.5611 1.6172 -1.4735
H 4.5202 0.7930 -0.2954
H 1.3384 1.4021 -1.6850
H -0.7989 0.7681 -1.0191
H 0.5180 -0.8036 1.3054
H -1.6961 -1.3960 1.9555
H -2.6713 0.2951 -0.4357
H -3.4784 0.1809 1.1219
H -3.0327 -2.0529 -0.5100

Harmonic vibrations (cm^-1): 34, 40, 61, 142, 164, 225, 245, 320, 327, 352, 474, 500, 572, 588, 703, 755, 812, 834, 852, 950, 996, 1009, 1041, 1064, 1085, 1142, 1213, 1252, 1288, 1315, 1356, 1395, 1423, 1488, 1518, 1625, 1643, 1690, 1751, 3051, 3097, 3159, 3163, 3181, 3223, 3614, 3754, 3834
Zero-point energy: 385 kJ/mol
Entropy at 298.15 K (vibrations below 60 cm^-1 counted as 60): 419.7 J/(mol K)
Rotational constants (GHz): 5.700, 0.587, 0.549

**CS(=O)(=O)N[C@H](C(=O)O)S(C)(=O)=O, C4H9NO6S2**

22
CS(=O)(=O)N[C@H](C(=O)O)S(C)(=O)=O
C -2.1274 2.2701 -0.0333
S -1.1847 1.5537 -1.3288
O 0.1007 2.1802 -1.3456
O -2.0005 1.4919 -2.4961
N -0.9602 -0.0092 -0.8424
C 0.3290 -0.4579 -0.4234
C 0.6459 -1.7807 -1.0918
O -0.1249 -2.3776 -1.7875
O 1.8889 -2.1926 -0.8087
S 0.3066 -0.6639 1.4021
C 2.0042 -0.5958 1.8728
O -0.2135 -1.9658 1.6912
O -0.3365 0.5070 1.9200
H -1.5638 2.1866 0.8898
H -2.2886 3.3080 -0.3138
H -3.0715 1.7386 0.0347
H -1.4604 -0.6775 -1.4166
H 1.1016 0.2813 -0.6434
H 2.0036 -3.0538 -1.2318
H 2.5445 -1.4095 1.4023
H 2.4066 0.3745 1.5952
H 2.0004 -0.7075 2.9550

Harmonic vibrations (cm^-1): 35, 48, 80, 96, 123, 165, 193, 199, 223, 227, 250, 300, 318, 343, 366, 388, 430, 485, 489, 532, 543, 560, 607, 636, 679, 770, 784, 816, 899, 956, 982, 988, 1001, 1003, 1164, 1171, 1188, 1206, 1243, 1294, 1352, 1368, 1369, 1388, 1402, 1452, 1460, 1467, 1469, 1473, 1834, 3067, 3071, 3080, 3168, 3176, 3196, 3196, 3542, 3763
Zero-point energy: 413 kJ/mol
Entropy at 298.15 K (vibrations below 60 cm^-1 counted as 60): 496.3 J/(mol K)
Rotational constants (GHz): 0.956, 0.508, 0.401

**C#CC#CC[C@H]1CO1, C7H6O**

14
C#CC#CC[C@H]1CO1
C -3.1220 2.8426 0.9921
C -2.3626 2.0341 0.5110
C -1.5049 1.1120 -0.0333
C -0.7628 0.2884 -0.5194
C 0.1616 -0.6949 -1.0742
C 1.5107 -0.6254 -0.4027
C 1.8242 -1.4831 0.7338
O 2.3317 -1.7745 -0.5755
H -3.7899 3.5514 1.4137
H 0.2797 -0.5246 -2.1456
H -0.2411 -1.7006 -0.9478
H 2.0340 0.3193 -0.4968
H 2.5708 -1.1722 1.4518
H 1.0707 -2.1727 1.0928

Harmonic vibrations (cm^-1): 52, 78, 148, 197, 316, 347, 370, 443, 486, 505, 628, 632, 733, 825, 879, 889, 997, 1084, 1122, 1159, 1163, 1183, 1236, 1289, 1335, 1451, 1477, 1537, 2119, 2310, 3050, 3095, 3117, 3146, 3214, 3465
Zero-point energy: 276 kJ/mol
Entropy at 298.15 K (vibrations below 60 cm^-1 counted as 60): 374.8 J/(mol K)
Rotational constants (GHz): 8.966, 0.744, 0.707